## Calculated bond dissociation enthalpies (gas phase, 298.15 K, ±2 kJ/mol)

### CCC(=O)C(=O)c1ccc(C(F)(F)F)cc1

bond: radicals formed | bond dissociation enthalpy (kJ/mol)
C-C: methyl radical, [CH3] + [CH2]C(=O)C(=O)c1ccc(C(F)(F)F)cc1 | 349.7
C-C: ethyl radical, [CH2]C + O=[C]C(=O)c1ccc(C(F)(F)F)cc1 | 343.8
C-C: CC[C]=O + O=[C]c1ccc(C(F)(F)F)cc1 | 305.0
C-C: CCC(=O)[C]=O + FC(F)(F)c1cc[c]cc1 | 400.5
C-C: CCC(=O)C(=O)c1cc[c]cc1 + F[C](F)F | 458.1
C-F: CCC(=O)C(=O)c1ccc([C](F)F)cc1 + fluorine atom, [F] | 486.7
C-H: [CH2]CC(=O)C(=O)c1ccc(C(F)(F)F)cc1 + hydrogen atom, [H] | 427.0
C-H: C[CH]C(=O)C(=O)c1ccc(C(F)(F)F)cc1 + hydrogen atom, [H] | 374.5
C-H: CCC(=O)C(=O)c1[c]cc(C(F)(F)F)cc1 + hydrogen atom, [H] | 471.9
C-H: CCC(=O)C(=O)c1c[c]c(C(F)(F)F)cc1 + hydrogen atom, [H] | 478.1

### COC(=O)c1nc(OC)co1

C-O: methyl radical, [CH3] + COc1coc(C([O])=O)n1 | 373.1
C-O: methoxy radical, C[O] + COc1coc([C]=O)n1 | 419.2
C-C: CO[C]=O + COc1co[c]n1 | 457.5
C-O: COC(=O)c1n[c]co1 + methoxy radical, C[O] | 451.8
C-O: COC(=O)c1nc([O])co1 + methyl radical, [CH3] | 261.2
C-H: [CH2]OC(=O)c1nc(OC)co1 + hydrogen atom, [H] | 415.7
C-H: [CH2]Oc1coc(C(=O)OC)n1 + hydrogen atom, [H] | 412.5
C-H: COC(=O)c1nc(OC)[c]o1 + hydrogen atom, [H] | 514.0

### CC(=O)c1csc(S)n1

C-C: methyl radical, [CH3] + O=[C]c1csc(S)n1 | 369.0
C-C: acetyl radical, C[C]=O + Sc1n[c]cs1 | 422.4
C-S: CC(=O)c1cs[c]n1 + sulfanyl radical, [SH] | 363.6
C-H: [CH2]C(=O)c1csc(S)n1 + hydrogen atom, [H] | 400.5
C-H: CC(=O)c1[c]sc(S)n1 + hydrogen atom, [H] | 503.1
S-H: CC(=O)c1csc([S])n1 + hydrogen atom, [H] | 333.5